## Enthalpies of homolysis, computed (isolated molecules, 298.15 K, some bonds left out, machine-learned potential, ±0.5 kcal/mol)

### ClC1CCC(c2ccccc2)CC1

bond	radicals formed	enthalpy of homolysis (kcal/mol)
C-Cl	chlorine atom, [Cl] + [CH]1CCC(c2ccccc2)CC1	86.2
C-H	ClC1CC[C](c2ccccc2)CC1 + hydrogen atom, [H]	88.8
C-H	Cl[C]1CCC(c2ccccc2)CC1 + hydrogen atom, [H]	96.6
C-H	ClC1[CH]CC(c2ccccc2)CC1 + hydrogen atom, [H]	98.1
C-H	ClC1C[CH]C(c2ccccc2)CC1 + hydrogen atom, [H]	99.0
C-C	ClC1CC[CH]CC1 + phenyl radical, [c]1ccccc1	102.1
C-H	ClC1CCC(c2[c]cccc2)CC1 + hydrogen atom, [H]	111.8
C-H	ClC1CCC(c2c[c]ccc2)CC1 + hydrogen atom, [H]	112.5
C-H	ClC1CCC(c2cc[c]cc2)CC1 + hydrogen atom, [H]	113.0

### FC(F)C1OC1Cl

bond	radicals formed	enthalpy of homolysis (kcal/mol)
C-Cl	FC(F)C1[CH]O1 + chlorine atom, [Cl]	88.0
C-C	F[CH]F + ClC1[CH]O1	97.4
C-H	F[C](F)C1OC1Cl + hydrogen atom, [H]	100.6
C-H	FC(F)C1O[C]1Cl + hydrogen atom, [H]	102.6
C-H	FC(F)[C]1OC1Cl + hydrogen atom, [H]	105.3
C-F	fluorine atom, [F] + F[CH]C1OC1Cl	115.9

### N=Cc1ccc([N+](=O)[O-])cc1

bond	radicals formed	enthalpy of homolysis (kcal/mol)
C-N	N=Cc1cc[c]cc1 + O=[N+][O-]	73.1
N-H	[N]=Cc1ccc([N+](=O)[O-])cc1 + hydrogen atom, [H]	92.3
C-H	N=[C]c1ccc([N+](=O)[O-])cc1 + hydrogen atom, [H]	96.6
C-C	[CH]=N + O=[N+]([O-])c1cc[c]cc1	104.8
C-H	N=Cc1[c]cc([N+](=O)[O-])cc1 + hydrogen atom, [H]	113.8
C-H	N=Cc1c[c]c([N+](=O)[O-])cc1 + hydrogen atom, [H]	115.8

### COC(C)(C)CSC

bond	radicals formed	enthalpy of homolysis (kcal/mol)
C-S	COC(C)(C)C[S] + methyl radical, [CH3]	72.6
C-S	[CH2]C(C)(C)OC + C[S]	72.9
C-C	CO[C](C)C + [CH2]SC	77.0
C-O	methyl radical, [CH3] + CSCC(C)(C)[O]	81.7
C-O	methoxy radical, C[O] + CSC[C](C)C	83.3
C-C	CO[C](C)CSC + methyl radical, [CH3]	83.3
C-H	COC(C)(C)[CH]SC + hydrogen atom, [H]	92.1
C-H	[CH2]SCC(C)(C)OC + hydrogen atom, [H]	93.7
C-H	[CH2]OC(C)(C)CSC + hydrogen atom, [H]	95.5
C-H	[CH2]C(C)(CSC)OC + hydrogen atom, [H]	101.7

### O=[N+]([O-])N1C=CC=CC1

bond	radicals formed	enthalpy of homolysis (kcal/mol)
N-N	O=[N+][O-] + C1=CC[N]C=C1	26.5
C-H	O=[N+]([O-])N1[CH]C=CC=C1 + hydrogen atom, [H]	68.5
C-H	O=[N+]([O-])N1C=C[C]=CC1 + hydrogen atom, [H]	112.9
C-H	O=[N+]([O-])N1C=CC=[C]C1 + hydrogen atom, [H]	113.1
C-H	O=[N+]([O-])N1[C]=CC=CC1 + hydrogen atom, [H]	113.3